**Conformers (computed, isolated molecules, atoms numbered as in the SMILES, hydrogens last, machine-learned potential, ±0.4 kJ/mol)**

COCC[C@@H](C)C(C)C

conformer: shape, relative energy (kJ/mol)
- 1: C1-O2-C3-C4 -179°; O2-C3-C4-C5 -56°; C3-C4-C5-C6 179°; C4-C5-C7-C8 -60°, 0.0
- 2: C1-O2-C3-C4 180°; O2-C3-C4-C5 59°; C3-C4-C5-C6 63°; C4-C5-C7-C8 -67°, 0.5
- 3: C1-O2-C3-C4 -179°; O2-C3-C4-C5 83°; C3-C4-C5-C6 175°; C4-C5-C7-C8 -63°, 3.5
- 4: C1-O2-C3-C4 -179°; O2-C3-C4-C5 178°; C3-C4-C5-C6 -67°; C4-C5-C7-C8 175°, 3.9
- 5: C1-O2-C3-C4 67°; O2-C3-C4-C5 51°; C3-C4-C5-C6 61°; C4-C5-C7-C8 66°, 4.4

CO[C@@H]1[C@@H]2[C@@H](C)[C@@H]([N+](=O)[O-])CN[C@H]2N(C(C)=O)CN1B(O)O

- 1: C1-O2-C3-C4 -172°; C5-C7-N8-O9 16°; C13-N14-C15-C16 -171°; C18-N19-B20-O21 173°; N19-B20-O21-H42 -178°; C3 on C4 equatorial; C6 on C5 equatorial; N8 on C7 axial; N14 on C13 equatorial, 0.0
- 2: C1-O2-C3-C4 -175°; C5-C7-N8-O9 15°; C13-N14-C15-C16 18°; C18-N19-B20-O21 -13°; N19-B20-O21-H42 -10°; C3 on C4 equatorial; C6 on C5 equatorial; N8 on C7 axial; N14 on C13 equatorial, 1.5
- 3: C1-O2-C3-C4 -175°; C5-C7-N8-O9 75°; C13-N14-C15-C16 10°; C18-N19-B20-O21 -8°; N19-B20-O21-H42 -4°; C3 on C4 equatorial; C6 on C5 equatorial; N8 on C7 axial; N14 on C13 equatorial, 10.0
- 4: C1-O2-C3-C4 -173°; C5-C7-N8-O9 -107°; C13-N14-C15-C16 177°; C18-N19-B20-O21 -175°; N19-B20-O21-H42 -178°; C3 on C4 equatorial; C6 on C5 equatorial; N8 on C7 axial; N14 on C13 equatorial, 21.0

CO[C@@H]1[C@@H]2[C@@H](C)[C@H]([N+](=O)[O-])CN[C@@H]2N(C(C)=O)CN1B(O)O

- 1: C1-O2-C3-C4 -172°; C5-C7-N8-O9 117°; C13-N14-C15-C16 -25°; C18-N19-B20-O21 3°; N19-B20-O21-H42 21°; hydrogen bond O21-H···O17 1.92 Å, 0.0
- 2: C1-O2-C3-C4 -169°; C5-C7-N8-O9 125°; C13-N14-C15-C16 -25°; C18-N19-B20-O21 6°; N19-B20-O21-H42 23°; hydrogen bond O21-H···O17 1.91 Å, 3.1
- 3: C1-O2-C3-C4 -173°; C5-C7-N8-O9 -62°; C13-N14-C15-C16 6°; C18-N19-B20-O21 -179°; N19-B20-O21-H42 -179°, 9.4
- 4: C1-O2-C3-C4 -170°; C5-C7-N8-O9 114°; C13-N14-C15-C16 -24°; C18-N19-B20-O21 -174°; N19-B20-O21-H42 -177°; hydrogen bond O22-H···O17 1.91 Å, 10.2
- 5: C1-O2-C3-C4 -170°; C5-C7-N8-O9 127°; C13-N14-C15-C16 7°; C18-N19-B20-O21 179°; N19-B20-O21-H42 178°, 31.5